Geometry and vibrations, calculated (gas phase, Å, at the energy minimum)

CC[C@H]1CCCC[C@@H]1C(F)(F)F, C9H15F3:

Harmonic vibrations (cm^-1): 51, 88, 121, 146, 186, 223, 244, 263, 299, 335, 344, 415, 425, 452, 486, 556, 564, 598, 700, 784, 795, 838, 860, 882, 899, 946, 957, 1001, 1038, 1042, 1070, 1098, 1115, 1124, 1135, 1166, 1188, 1214, 1246, 1272, 1287, 1293, 1313, 1329, 1339, 1368, 1373, 1383, 1389, 1394, 1405, 1420, 1427, 1491, 1494, 1500, 1505, 1511, 1514, 1518, 3013, 3019, 3023, 3026, 3033, 3038, 3047, 3050, 3072, 3080, 3084, 3093, 3106, 3118, 3127
Zero-point energy: 612.2 kJ/mol
Entropy at 298.15 K (vibrations below 60 cm^-1 counted as 60): 440.0 J/(mol K)
Rotational constants (GHz): 1.146, 0.829, 0.573

27
CC[C@H]1CCCC[C@@H]1C(F)(F)F
C -1.62 -0.52 -1.72
H -0.89 -1.07 -2.33
C -0.26 -0.84 0.38
H 0.52 -1.39 -0.16
F -1.06 -0.74 2.61
H -2.05 1.51 -1.20
H -2.60 -0.70 -2.17
H 0.85 0.70 -1.63
C 0.09 0.66 0.39
H -2.39 -0.59 0.29
C 0.06 1.19 -1.04
H -1.84 -2.14 -0.31
C 1.40 1.03 1.09
H 2.63 -0.70 0.62
H 3.54 0.74 1.04
H 1.50 2.12 1.01
C -1.28 0.96 -1.73
H -1.25 1.34 -2.75
F -0.78 -2.70 1.76
C 2.66 0.38 0.51
H -0.72 1.16 0.94
H 0.31 2.25 -1.02
C -0.29 -1.45 1.77
F 0.93 -1.53 2.33
H 2.79 0.61 -0.54
H 1.34 0.81 2.15
C -1.61 -1.08 -0.30

CC[C@H]1CCCC[C@H]1C1CC1, C11H20:

Harmonic vibrations (cm^-1): 72, 104, 122, 157, 167, 209, 249, 282, 293, 332, 381, 412, 443, 497, 550, 592, 749, 780, 804, 814, 830, 863, 873, 905, 922, 931, 950, 981, 1011, 1041, 1044, 1050, 1061, 1075, 1076, 1108, 1122, 1139, 1143, 1170, 1203, 1206, 1228, 1237, 1272, 1281, 1298, 1321, 1323, 1329, 1365, 1379, 1380, 1388, 1394, 1406, 1415, 1441, 1473, 1486, 1490, 1495, 1498, 1506, 1509, 1514, 1518, 2977, 3009, 3015, 3019, 3022, 3026, 3028, 3036, 3061, 3068, 3070, 3072, 3079, 3106, 3118, 3138, 3144, 3162, 3223, 3237
Zero-point energy: 761.2 kJ/mol
Entropy at 298.15 K (vibrations below 60 cm^-1 counted as 60): 429.8 J/(mol K)
Rotational constants (GHz): 1.245, 1.031, 0.675

31
CC[C@H]1CCCC[C@H]1C1CC1
H 1.53 0.34 1.06
C 1.28 0.28 -2.35
H -0.96 -0.39 2.73
C 0.56 -1.63 -0.89
H 2.22 -1.67 -2.27
H 1.96 -1.44 2.73
C 0.97 -1.39 2.29
H 0.90 -2.51 -0.34
H 0.48 -2.34 2.15
H 0.61 -0.03 -3.16
C -2.75 1.05 0.64
C -1.41 1.57 0.13
H -1.58 2.47 -0.47
H -3.29 1.82 1.19
H -1.32 0.20 -1.49
H 0.16 2.09 -2.00
H -1.04 -1.20 0.45
C 0.10 -0.21 2.63
H -3.38 0.75 -0.20
C -0.16 -0.67 0.07
H 1.23 1.65 -0.69
H -2.63 0.20 1.30
H 2.13 0.78 -2.82
H -0.15 -1.98 -1.65
C -0.64 0.57 -0.72
C 0.54 1.24 -1.43
C 0.71 -0.33 1.26
H -0.79 1.89 0.98
H 2.49 -0.68 -0.85
H 0.50 0.54 3.30
C 1.74 -0.96 -1.59

CC[C@H]1CCCC[C@H]1C=O, C9H16O:

Harmonic vibrations (cm^-1): 65, 84, 130, 168, 198, 226, 256, 299, 353, 376, 418, 445, 476, 562, 722, 727, 802, 847, 860, 862, 907, 929, 964, 980, 1018, 1046, 1060, 1068, 1108, 1120, 1128, 1166, 1176, 1235, 1260, 1276, 1298, 1311, 1323, 1363, 1373, 1381, 1386, 1391, 1398, 1413, 1417, 1433, 1489, 1493, 1496, 1501, 1508, 1510, 1515, 1777, 2884, 2976, 3015, 3016, 3026, 3030, 3032, 3034, 3038, 3070, 3076, 3081, 3087, 3090, 3109, 3114
Zero-point energy: 620.7 kJ/mol
Entropy at 298.15 K (vibrations below 60 cm^-1 counted as 60): 413.6 J/(mol K)
Rotational constants (GHz): 1.826, 1.084, 0.922

26
CC[C@H]1CCCC[C@H]1C=O
H 1.88 0.56 1.53
C -1.78 0.74 -0.45
H 0.48 -0.72 3.16
H -0.54 -2.39 -0.06
C 1.15 1.16 -2.50
C 0.71 0.11 -0.21
H -2.19 -1.81 -0.03
H -1.34 -2.19 2.28
H 1.64 2.00 -3.00
H 1.64 0.25 -2.82
H 1.34 -0.74 -0.48
C -0.72 -0.32 -0.59
C 1.22 1.32 -0.99
H 1.06 -1.74 1.86
H 0.12 1.13 -2.86
O -1.66 1.83 0.05
C -1.16 -1.54 0.23
H -1.71 -0.49 2.03
H 2.26 1.49 -0.69
H 0.66 2.21 -0.68
H -2.77 0.43 -0.85
H 0.24 1.18 1.59
C 0.84 0.32 1.30
H -0.74 -0.61 -1.64
C -1.03 -1.30 1.73
C 0.40 -0.91 2.09

CC[C@H]1CCCC[C@H]1CN, C9H19N:

Harmonic vibrations (cm^-1): 64, 94, 136, 176, 207, 220, 237, 270, 306, 346, 383, 414, 477, 481, 554, 590, 740, 802, 814, 842, 863, 883, 910, 931, 968, 1003, 1027, 1034, 1058, 1067, 1081, 1099, 1110, 1116, 1154, 1185, 1213, 1240, 1274, 1292, 1303, 1306, 1326, 1341, 1355, 1375, 1382, 1385, 1390, 1403, 1414, 1419, 1431, 1486, 1490, 1495, 1501, 1508, 1509, 1522, 1526, 1657, 2966, 2978, 3014, 3015, 3020, 3026, 3034, 3036, 3044, 3059, 3066, 3071, 3076, 3081, 3083, 3108, 3115, 3497, 3584
Zero-point energy: 718.1 kJ/mol
Entropy at 298.15 K (vibrations below 60 cm^-1 counted as 60): 422.2 J/(mol K)
Rotational constants (GHz): 1.465, 1.176, 0.776

29
CC[C@H]1CCCC[C@H]1CN
C -0.19 -0.44 -2.22
H -0.39 -2.16 -0.97
C 1.66 0.38 -0.72
H 1.12 1.41 1.75
H -1.88 -1.28 -1.17
H 1.33 1.42 -0.77
H -0.84 1.63 -0.29
C -1.24 0.91 0.43
H 1.76 -1.32 -2.04
H -3.17 0.05 0.92
C -0.81 -1.15 -1.03
H -3.23 1.76 0.49
H -0.63 0.55 -2.33
H -0.90 -1.06 1.11
H -0.41 -0.99 -3.14
C 1.00 -0.32 0.47
N 0.79 -0.26 2.93
H 1.77 0.22 -2.88
H 1.10 0.19 3.78
C 1.43 0.36 1.77
H 1.39 -1.35 0.50
H -3.03 0.55 -0.76
H 2.52 0.35 1.81
H 2.74 0.40 -0.58
H -1.03 1.31 1.42
C 1.32 -0.32 -2.04
C -2.75 0.81 0.26
C -0.52 -0.44 0.30
H 1.09 -1.23 3.00